Calculated effects of one substituent (isolated molecules, 298.15 K, ±0.03 eV)

Bond dissociation enthalpy

substituent,molecule,product,bond dissociation enthalpy (eV)
amino,CC(C)c1cccc(C(=O)OCN)c1,CC(C)c1[c]ccc(C(=O)OCN)c1 + [H],4.859
aminomethyl,CC(C)c1cccc(C(=O)OCCN)c1,CC(C)c1[c]ccc(C(=O)OCCN)c1 + [H],4.865
methylthio,CSCOC(=O)c1cccc(C(C)C)c1,CSCOC(=O)c1cc[c]c(C(C)C)c1 + [H],4.866
hydroxymethyl,CC(C)c1cccc(C(=O)OCCO)c1,CC(C)c1[c]ccc(C(=O)OCCO)c1 + [H],4.867
formyl,CC(C)c1cccc(C(=O)OCC=O)c1,CC(C)c1[c]ccc(C(=O)OCC=O)c1 + [H],4.868
methoxy,COCOC(=O)c1cccc(C(C)C)c1,COCOC(=O)c1cc[c]c(C(C)C)c1 + [H],4.872
mercapto,CC(C)c1cccc(C(=O)OCS)c1,CC(C)c1[c]ccc(C(=O)OCS)c1 + [H],4.884
chloro,CC(C)c1cccc(C(=O)OCCl)c1,CC(C)c1[c]ccc(C(=O)OCCl)c1 + [H],4.886

substituent,molecule,product,bond dissociation enthalpy (eV)
fluoro,O=C(NCCc1ccccc1)OCF,O=[C]NCCc1ccccc1 + [O]CF,4.143
methylthio,CSCOC(=O)NCCc1ccccc1,CSC[O] + O=[C]NCCc1ccccc1,4.177
tert-butyl,CC(C)(C)COC(=O)NCCc1ccccc1,CC(C)(C)C[O] + O=[C]NCCc1ccccc1,4.304
formyl,O=CCOC(=O)NCCc1ccccc1,[O]CC=O + O=[C]NCCc1ccccc1,4.314
ethynyl,C#CCOC(=O)NCCc1ccccc1,C#CC[O] + O=[C]NCCc1ccccc1,4.320
hydroxy,O=C(NCCc1ccccc1)OCO,O=[C]NCCc1ccccc1 + [O]CO,4.327
trifluoromethyl,O=C(NCCc1ccccc1)OCC(F)(F)F,O=[C]NCCc1ccccc1 + [O]CC(F)(F)F,4.362
methylsulfonyl,CS(=O)(=O)COC(=O)NCCc1ccccc1,CS(=O)(=O)C[O] + O=[C]NCCc1ccccc1,4.375

Imine formation with methylamine with CN

substituent,molecule,product,reaction enthalpy (eV)
H,CN(C)C(=O)C=O,CN=CC(=O)N(C)C + O,-0.304
chloromethyl,CN(C)C(=O)C(=O)CCl,CN=C(CCl)C(=O)N(C)C + O,-0.233
4-(trifluoromethyl)phenyl,CN(C)C(=O)C(=O)c1ccc(C(F)(F)F)cc1,CN=C(C(=O)N(C)C)c1ccc(C(F)(F)F)cc1 + O,-0.208
benzyl,CN(C)C(=O)C(=O)Cc1ccccc1,CN=C(Cc1ccccc1)C(=O)N(C)C + O,-0.181
4-methoxyphenyl,COc1ccc(C(=O)C(=O)N(C)C)cc1,CN=C(C(=O)N(C)C)c1ccc(OC)cc1 + O,-0.141
ethyl,CCC(=O)C(=O)N(C)C,CCC(=NC)C(=O)N(C)C + O,-0.119